Geometry and vibrations of C/C(OC(F)(F)F)=C(\Cl)c1nnc(C(=O)O)c2c1CCCC2, C13H12ClF3N2O3, computed (gas phase, Å, at the energy minimum)

34
C/C(OC(F)(F)F)=C(\Cl)c1nnc(C(=O)O)c2c1CCCC2
C 0.922 0.274 -2.583
H -1.127 2.144 2.005
O 1.259 -3.312 3.412
Cl -0.660 -1.827 -3.061
N 0.990 -2.061 -0.236
F 3.223 1.865 -0.567
C -0.615 -0.319 0.258
C 1.048 0.664 -4.011
C -0.579 -0.658 1.606
O 1.500 1.121 -1.629
C 0.380 -2.317 3.321
C 0.250 -1.747 1.928
H 0.773 1.711 -4.134
C 2.832 1.345 -1.715
C -1.933 1.410 2.089
H 1.610 -3.449 2.511
C -1.486 0.787 -0.274
C -2.561 1.201 0.720
N 0.994 -2.401 1.041
F 3.137 2.209 -2.685
F 3.516 0.231 -1.946
H -0.767 0.263 3.514
H -3.326 0.423 0.785
C 0.249 -0.753 -2.063
C -1.381 0.099 2.632
H -2.195 -0.545 2.970
H -2.657 1.812 2.796
O -0.255 -1.924 4.262
H -0.846 1.643 -0.506
H -3.052 2.108 0.370
C 0.206 -1.054 -0.611
H -1.927 0.466 -1.219
H 2.075 0.545 -4.356
H 0.402 0.044 -4.623

Harmonic vibrations (cm^-1): 16, 19, 35, 58, 63, 79, 86, 101, 115, 146, 166, 180, 190, 213, 272, 289, 304, 311, 335, 362, 390, 393, 416, 442, 477, 493, 516, 525, 547, 589, 618, 629, 634, 646, 668, 719, 731, 753, 776, 808, 843, 852, 859, 880, 898, 916, 987, 1000, 1027, 1061, 1066, 1075, 1102, 1110, 1153, 1165, 1214, 1216, 1227, 1238, 1246, 1257, 1274, 1283, 1304, 1309, 1367, 1374, 1375, 1393, 1403, 1424, 1428, 1453, 1464, 1477, 1486, 1495, 1500, 1506, 1589, 1591, 1736, 1827, 3029, 3031, 3038, 3049, 3055, 3080, 3096, 3097, 3121, 3122, 3169, 3565
Zero-point energy: 646.1 kJ/mol
Entropy at 298.15 K (vibrations below 60 cm^-1 counted as 60): 615.9 J/(mol K)
Rotational constants (GHz): 0.352, 0.172, 0.166